Calculated reaction enthalpies from bond strengths (isolated molecules, 298.15 K, bond dissociation enthalpies in kcal/mol, ±0.6 kcal/mol)

COC(=O)CC(=O)OC(=O)CC=O + hydrogen sulfide (S) → COC(=O)CC(=O)OS + O=CCC=O: ΔH 31.8 kcal/mol
  broken: O-C in COC(=O)CC(=O)OC(=O)CC=O 92.1, S-H in hydrogen sulfide (S) 90.9
  formed: O-S in COC(=O)CC(=O)OS 62.1, C-H in O=CCC=O 89.1

COC(=O)CC(=O)OC(=O)CSC + hydrogen chloride (Cl) → chloromethane (CCl) + CSCC(=O)OC(=O)CC(=O)O: ΔH -2.1 kcal/mol
  broken: C-O in COC(=O)CC(=O)OC(=O)CSC 89.5, Cl-H in hydrogen chloride (Cl) 103.0
  formed: C-Cl in chloromethane (CCl) 83.6, O-H in CSCC(=O)OC(=O)CC(=O)O 111.0

COCC(=O)OC(=O)CC(=O)OC + chlorine (ClCl) → COCC(=O)OC(=O)CC(=O)OCCl + hydrogen chloride (Cl): ΔH -26.3 kcal/mol
  broken: C-H in COCC(=O)OC(=O)CC(=O)OC 100.3, Cl-Cl in chlorine (ClCl) 57.8
  formed: C-Cl in COCC(=O)OC(=O)CC(=O)OCCl 81.4, H-Cl in hydrogen chloride (Cl) 103.0

COCC(=O)OC(=O)CN + hydrogen bromide (Br) → COCBr + NCC(=O)OC=O: ΔH 5.2 kcal/mol
  broken: C-C in COCC(=O)OC(=O)CN 85.1, Br-H in hydrogen bromide (Br) 87.2
  formed: C-Br in COCBr 69.3, C-H in NCC(=O)OC=O 97.8

COCCC(=O)OC(=O)CF + hydrogen bromide (Br) → COCBr + CC(=O)OC(=O)CF: ΔH 2.4 kcal/mol
  broken: C-C in COCCC(=O)OC(=O)CF 83.5, Br-H in hydrogen bromide (Br) 87.2
  formed: C-Br in COCBr 69.3, C-H in CC(=O)OC(=O)CF 99.0